Vibrations (calculated, gas phase, harmonic)

**OB(O)[C@H]1C[C@@H]2CCC[C@]21/N=N/c1ccc2cncnc2c1, C15H17BN4O2**

Frequencies (harmonic, cm-1): 12, 19, 34, 56, 64, 101, 116, 152, 170, 180, 182, 249, 276, 303, 321, 351, 377, 396, 412, 429, 478, 484, 511, 523, 533, 548, 556, 582, 603, 630, 644, 652, 686, 722, 759, 776, 788, 798, 802, 834, 837, 871, 903, 920, 924, 930, 938, 950, 959, 973, 993, 997, 1008, 1009, 1030, 1032, 1042, 1058, 1094, 1104, 1126, 1157, 1168, 1174, 1189, 1215, 1226, 1233, 1242, 1256, 1262, 1267, 1273, 1288, 1308, 1314, 1336, 1340, 1394, 1402, 1413, 1418, 1430, 1443, 1481, 1483, 1492, 1496, 1513, 1515, 1568, 1613, 1624, 1672, 3024, 3054, 3062, 3066, 3074, 3093, 3110, 3124, 3140, 3151, 3156, 3180, 3192, 3214, 3224, 3846, 3887
Zero-point energy: 823 kJ/mol
Entropy at 298.15 K (vibrations below 60 cm^-1 counted as 60): 578.8 J/(mol K)
Rotational constants (GHz): 0.779, 0.117, 0.115

**OB(O)[C@H]1C[C@H]2CCC[C@H]2CS1, C8H15BO2S**

Frequencies (harmonic, cm-1): 42, 64, 98, 128, 154, 189, 250, 300, 308, 324, 353, 432, 493, 561, 584, 610, 618, 655, 688, 700, 740, 794, 808, 845, 862, 897, 907, 967, 983, 1009, 1025, 1035, 1041, 1056, 1068, 1090, 1115, 1147, 1162, 1194, 1230, 1242, 1245, 1280, 1292, 1306, 1312, 1328, 1336, 1349, 1362, 1384, 1395, 1406, 1441, 1469, 1481, 1494, 1503, 1524, 3003, 3017, 3034, 3037, 3042, 3048, 3054, 3066, 3067, 3088, 3095, 3097, 3116, 3819, 3849
Zero-point energy: 611 kJ/mol
Entropy at 298.15 K (vibrations below 60 cm^-1 counted as 60): 447.3 J/(mol K)
Rotational constants (GHz): 1.355, 0.564, 0.480

**OB(O)[C@H]1C[C@@H]2CCC[C@@H]2CS1, C8H15BO2S**

Frequencies (harmonic, cm-1): 12, 62, 96, 116, 146, 193, 246, 269, 305, 320, 389, 429, 444, 506, 535, 592, 618, 650, 657, 714, 772, 795, 798, 855, 880, 891, 909, 950, 956, 967, 999, 1028, 1039, 1043, 1059, 1102, 1130, 1144, 1175, 1206, 1217, 1234, 1243, 1269, 1290, 1303, 1306, 1327, 1336, 1361, 1366, 1393, 1397, 1400, 1425, 1468, 1478, 1493, 1501, 1523, 3005, 3016, 3034, 3042, 3045, 3053, 3060, 3066, 3079, 3084, 3093, 3096, 3113, 3868, 3876
Zero-point energy: 609 kJ/mol
Entropy at 298.15 K (vibrations below 60 cm^-1 counted as 60): 450.9 J/(mol K)
Rotational constants (GHz): 1.665, 0.496, 0.451